**Enthalpies of isomers (calculated, isolated molecules, 298.15 K)**

C5H11O2P (±0.8 kJ/mol):

isomer: enthalpy above the lowest of these (kJ/mol)
- CP(C)(=O)/C=C\CO: 0
- CP(C)(=O)/C=C/CO: 9

C11H19N4OP (±3 kJ/mol):

- CC(=O)NC[P@](C)CN(C)c1ccnc(C)n1: 0
- CC(=O)NCC[C@H](CP(C)C)c1nccnn1: 119

C5H10N2O2 (±0.8 kJ/mol):

- CN(C)C/N=C/C(=O)O: 0
- CN(C)C/N=C\C(=O)O: 12

C11H21NOS (±1 kJ/mol):

- OCC[C@H]1CSCCC[C@@H]2NCC[C@@H]12: 0
- OCC[C@H]1CSCCC[C@H]2NCC[C@H]12: 1
- OCC[C@H]1CSCCC[C@H]2NCC[C@@H]12: 15
- OCC[C@H]1CSCCC[C@@H]2NCC[C@H]12: 15